Bonds broken and formed, calculated (isolated molecules, 298.15 K, bond dissociation enthalpies in kJ/mol, from a machine-learned potential, ±1.9 kJ/mol)

CCC(O)C(C)=O + O -> CCC(O)C(=O)O + C: ΔH -39 kJ/mol
  broken: C-C in CCC(O)C(C)=O 365, O-H in O 496
  formed: C-O in CCC(O)C(=O)O 462, C-H in C 438